Conformers, calculated (isolated molecules, atoms numbered as in the SMILES, hydrogens last, ±0.1 kcal/mol):

CC[C@H]1CC[C@@H](NC(C)=O)OC1:

conformer,shape,energy above the lowest (kcal/mol)
1,C1-C2-C3-C4 62°; C5-C6-N7-C8 -169°; C6-N7-C8-C9 12°; C2 on C3 equatorial; N7 on C6 axial,0.00
2,C1-C2-C3-C4 171°; C5-C6-N7-C8 -82°; C6-N7-C8-C9 -176°; C2 on C3 axial; N7 on C6 equatorial,0.25
3,C1-C2-C3-C4 -62°; C5-C6-N7-C8 -169°; C6-N7-C8-C9 11°; C2 on C3 equatorial; N7 on C6 axial,1.14
4,C1-C2-C3-C4 -60°; C5-C6-N7-C8 -75°; C6-N7-C8-C9 -168°; C2 on C3 equatorial; N7 on C6 axial,2.10
5,C1-C2-C3-C4 -63°; C5-C6-N7-C8 -82°; C6-N7-C8-C9 -176°; C2 on C3 axial; N7 on C6 equatorial,2.96

COCc1ccnc(CO)n1:

conformer,shape,energy above the lowest (kcal/mol)
1,C1-O2-C3-C4 179°; O2-C3-C4-C5 0°; N7-C8-C9-O10 -2°; C8-C9-O10-H21 2°; hydrogen bond O10-H···N7 2.01 Å,0.00
2,C1-O2-C3-C4 180°; O2-C3-C4-C5 0°; N7-C8-C9-O10 -179°; C8-C9-O10-H21 -2°; hydrogen bond O10-H···N11 2.02 Å,0.12
3,C1-O2-C3-C4 -78°; O2-C3-C4-C5 -19°; N7-C8-C9-O10 1°; C8-C9-O10-H21 -1°; hydrogen bond O10-H···N7 2.02 Å,0.66
4,C1-O2-C3-C4 -79°; O2-C3-C4-C5 -18°; N7-C8-C9-O10 179°; C8-C9-O10-H21 1°; hydrogen bond O10-H···N11 2.02 Å,0.81
5,C1-O2-C3-C4 69°; O2-C3-C4-C5 -114°; N7-C8-C9-O10 178°; C8-C9-O10-H21 2°; hydrogen bond O10-H···N11 2.02 Å,3.16

Br[C@H](CC1CC1)[C@H]1CO1:

conformer,shape,energy above the lowest (kcal/mol)
1,Br1-C2-C3-C4 71°; C2-C3-C4-C5 150°; Br1-C2-C7-C8 99°,0.00
2,Br1-C2-C3-C4 174°; C2-C3-C4-C5 -79°; Br1-C2-C7-C8 -145°,0.31
3,Br1-C2-C3-C4 64°; C2-C3-C4-C5 148°; Br1-C2-C7-C8 -146°,0.37
4,Br1-C2-C3-C4 -67°; C2-C3-C4-C5 -88°; Br1-C2-C7-C8 -148°,0.75
5,Br1-C2-C3-C4 72°; C2-C3-C4-C5 -93°; Br1-C2-C7-C8 100°,0.92

Br[C@H](CC1CC1)[C@@H]1CO1:

conformer,shape,energy above the lowest (kcal/mol)
1,Br1-C2-C3-C4 66°; C2-C3-C4-C5 150°; Br1-C2-C7-C8 -93°,0.00
2,Br1-C2-C3-C4 -65°; C2-C3-C4-C5 -86°; Br1-C2-C7-C8 -97°,0.24
3,Br1-C2-C3-C4 174°; C2-C3-C4-C5 -84°; Br1-C2-C7-C8 -87°,0.51
4,Br1-C2-C3-C4 177°; C2-C3-C4-C5 159°; Br1-C2-C7-C8 -85°,0.93
5,Br1-C2-C3-C4 68°; C2-C3-C4-C5 -92°; Br1-C2-C7-C8 -91°,0.93

CC#C[C@H](Br)CCC(=O)O:

conformer,shape,energy above the lowest (kcal/mol)
1,C3-C4-C6-C7 -178°; C4-C6-C7-C8 66°; C6-C7-C8-O9 2°; C7-C8-O10-H19 -180°,0.00
2,C3-C4-C6-C7 -59°; C4-C6-C7-C8 -67°; C6-C7-C8-O9 -2°; C7-C8-O10-H19 180°,0.11
3,C3-C4-C6-C7 56°; C4-C6-C7-C8 -178°; C6-C7-C8-O9 0°; C7-C8-O10-H19 180°,0.37
4,C3-C4-C6-C7 -175°; C4-C6-C7-C8 178°; C6-C7-C8-O9 4°; C7-C8-O10-H19 -179°,0.98
5,C3-C4-C6-C7 -62°; C4-C6-C7-C8 -179°; C6-C7-C8-O9 -2°; C7-C8-O10-H19 180°,1.10

C[C@]1(COC(F)(F)F)C[C@@H](C#N)SO1:

conformer,shape,energy above the lowest (kcal/mol)
1,C1-C2-C3-O4 -66°; C2-C3-O4-C5 177°; C3-O4-C5-F6 179°,0.00
2,C1-C2-C3-O4 50°; C2-C3-O4-C5 -176°; C3-O4-C5-F6 61°,0.90
3,C1-C2-C3-O4 -176°; C2-C3-O4-C5 -176°; C3-O4-C5-F6 -59°,0.95
4,C1-C2-C3-O4 -179°; C2-C3-O4-C5 138°; C3-O4-C5-F6 58°,1.33
5,C1-C2-C3-O4 -167°; C2-C3-O4-C5 -83°; C3-O4-C5-F6 -33°,2.61